**Conformers of COC/N=C\CC(N)=O, calculated (isolated molecules, atoms numbered as in the SMILES, hydrogens last, machine-learned potential, ±0.1 kcal/mol)**

conformer: shape | relative energy (kcal/mol)
1: C1-O2-C3-N4 68°; O2-C3-N4-C5 72°; N4-C5-C6-C7 -110°; C5-C6-C7-N8 86°; C6-C7-N8-H18 -10°; hydrogen bond N8-H···O2 2.06 Å | 0.00
2: C1-O2-C3-N4 175°; O2-C3-N4-C5 66°; N4-C5-C6-C7 -113°; C5-C6-C7-N8 72°; C6-C7-N8-H18 -174°; hydrogen bond N8-H···O2 2.01 Å | 0.63
3: C1-O2-C3-N4 -66°; O2-C3-N4-C5 -171°; N4-C5-C6-C7 -89°; C5-C6-C7-N8 10°; C6-C7-N8-H18 180° | 2.67
4: C1-O2-C3-N4 69°; O2-C3-N4-C5 49°; N4-C5-C6-C7 156°; C5-C6-C7-N8 -144°; C6-C7-N8-H18 -1° | 2.72